## Computed binding of pairs of molecules (isolated molecules, best geometry found, against the relaxed molecules far apart, from a machine-learned potential, ±0.004 eV)

pair: interaction energy (eV)
C=CC[C@@H](C)N with methyl formate (COC=O): -0.184
Cc1ccno1 with trimethylamine (CN(C)C): -0.203
C=C/C=C/C=O with c1cnc[nH]1: -0.337
CC[C@@H](O)C#N with aniline (Nc1ccccc1): -0.489